# Conformers, calculated (isolated molecules, atoms numbered as in the SMILES, hydrogens last, ±0.4 kJ/mol)

## C=C[C@@H](OC/C=C\CC#N)C1CCC1

{"conformer": "1", "shape": "C1-C2-C3-O4 124°; C2-C3-O4-C5 -70°; C3-O4-C5-C6 -171°; O4-C5-C6-C7 -4°; C6-C7-C8-C9 99°", "energy_above_the_lowest_kj_per_mol": 0.00}
{"conformer": "2", "shape": "C1-C2-C3-O4 124°; C2-C3-O4-C5 -68°; C3-O4-C5-C6 -168°; O4-C5-C6-C7 0°; C6-C7-C8-C9 104°", "energy_above_the_lowest_kj_per_mol": 0.10}
{"conformer": "3", "shape": "C1-C2-C3-O4 125°; C2-C3-O4-C5 -68°; C3-O4-C5-C6 -173°; O4-C5-C6-C7 4°; C6-C7-C8-C9 122°", "energy_above_the_lowest_kj_per_mol": 0.37}
{"conformer": "4", "shape": "C1-C2-C3-O4 125°; C2-C3-O4-C5 -70°; C3-O4-C5-C6 179°; O4-C5-C6-C7 -131°; C6-C7-C8-C9 127°", "energy_above_the_lowest_kj_per_mol": 3.74}
{"conformer": "5", "shape": "C1-C2-C3-O4 124°; C2-C3-O4-C5 -72°; C3-O4-C5-C6 173°; O4-C5-C6-C7 99°; C6-C7-C8-C9 114°", "energy_above_the_lowest_kj_per_mol": 4.36}

## C=C[C@@H](S/C=C/C1CC1)c1ccc(OC)cc1

{"conformer": "1", "shape": "C1-C2-C3-S4 112°; C2-C3-S4-C5 -61°; C3-S4-C5-C6 -132°; C5-C6-C7-C8 145°; C2-C3-C10-C11 119°", "energy_above_the_lowest_kj_per_mol": 0.00}
{"conformer": "2", "shape": "C1-C2-C3-S4 -130°; C2-C3-S4-C5 179°; C3-S4-C5-C6 -124°; C5-C6-C7-C8 -25°; C2-C3-C10-C11 117°", "energy_above_the_lowest_kj_per_mol": 3.42}
{"conformer": "3", "shape": "C1-C2-C3-S4 110°; C2-C3-S4-C5 172°; C3-S4-C5-C6 135°; C5-C6-C7-C8 95°; C2-C3-C10-C11 -64°", "energy_above_the_lowest_kj_per_mol": 5.90}
{"conformer": "4", "shape": "C1-C2-C3-S4 114°; C2-C3-S4-C5 -60°; C3-S4-C5-C6 146°; C5-C6-C7-C8 27°; C2-C3-C10-C11 121°", "energy_above_the_lowest_kj_per_mol": 6.00}
{"conformer": "5", "shape": "C1-C2-C3-S4 115°; C2-C3-S4-C5 -58°; C3-S4-C5-C6 152°; C5-C6-C7-C8 100°; C2-C3-C10-C11 123°", "energy_above_the_lowest_kj_per_mol": 6.56}

## C=C[C@@H](S/C=C\C1CC1)c1ccc(OC)cc1

{"conformer": "1", "shape": "C1-C2-C3-S4 114°; C2-C3-S4-C5 -63°; C3-S4-C5-C6 -152°; C5-C6-C7-C8 -140°; C2-C3-C10-C11 -62°", "energy_above_the_lowest_kj_per_mol": 0.00}
{"conformer": "2", "shape": "C1-C2-C3-S4 115°; C2-C3-S4-C5 -62°; C3-S4-C5-C6 -153°; C5-C6-C7-C8 155°; C2-C3-C10-C11 -62°", "energy_above_the_lowest_kj_per_mol": 0.23}
{"conformer": "3", "shape": "C1-C2-C3-S4 114°; C2-C3-S4-C5 -61°; C3-S4-C5-C6 -170°; C5-C6-C7-C8 -139°; C2-C3-C10-C11 -61°", "energy_above_the_lowest_kj_per_mol": 6.68}
{"conformer": "4", "shape": "C1-C2-C3-S4 115°; C2-C3-S4-C5 -63°; C3-S4-C5-C6 176°; C5-C6-C7-C8 -58°; C2-C3-C10-C11 117°", "energy_above_the_lowest_kj_per_mol": 7.20}
{"conformer": "5", "shape": "C1-C2-C3-S4 111°; C2-C3-S4-C5 177°; C3-S4-C5-C6 -161°; C5-C6-C7-C8 128°; C2-C3-C10-C11 113°", "energy_above_the_lowest_kj_per_mol": 9.01}

## O=C(C[C@@H](B(O)O)c1nnc(F)[nH]1)[C@@H]1C[C@@H]2CCCS[C@H]2N1

{"conformer": "1", "shape": "O1-C2-C3-C4 76°; C2-C3-C4-B5 137°; C3-C4-B5-O6 125°; C4-B5-O6-H26 2°; C4-B5-O7-H27 -4°; C15 on C16 equatorial; N22 on C21 equatorial; hydrogen bond O6-H···N9 1.92 Å; hydrogen bond O7-H···N22 2.13 Å; hydrogen bond N13-H···O1 2.05 Å", "energy_above_the_lowest_kj_per_mol": 0.00}
{"conformer": "2", "shape": "O1-C2-C3-C4 29°; C2-C3-C4-B5 -57°; C3-C4-B5-O6 142°; C4-B5-O6-H26 178°; C4-B5-O7-H27 -179°; C15 on C16 equatorial; N22 on C21 equatorial; hydrogen bond N13-H···O6 2.11 Å", "energy_above_the_lowest_kj_per_mol": 11.01}
{"conformer": "3", "shape": "O1-C2-C3-C4 19°; C2-C3-C4-B5 -55°; C3-C4-B5-O6 145°; C4-B5-O6-H26 179°; C4-B5-O7-H27 -179°; C15 on C16 equatorial; N22 on C21 equatorial; hydrogen bond N13-H···O6 2.11 Å", "energy_above_the_lowest_kj_per_mol": 15.85}
{"conformer": "4", "shape": "O1-C2-C3-C4 -13°; C2-C3-C4-B5 49°; C3-C4-B5-O6 -135°; C4-B5-O6-H26 11°; C4-B5-O7-H27 178°; C15 on C16 equatorial; N22 on C21 equatorial", "energy_above_the_lowest_kj_per_mol": 22.93}
{"conformer": "5", "shape": "O1-C2-C3-C4 15°; C2-C3-C4-B5 165°; C3-C4-B5-O6 23°; C4-B5-O6-H26 177°; C4-B5-O7-H27 -175°; C15 on C16 equatorial; N22 on C21 equatorial; hydrogen bond N13-H···O1 2.03 Å", "energy_above_the_lowest_kj_per_mol": 35.63}

## O=C(C[C@@H](B(O)O)c1nnc(F)[nH]1)[C@@H]1C[C@H]2CCCS[C@@H]2N1

{"conformer": "1", "shape": "O1-C2-C3-C4 76°; C2-C3-C4-B5 151°; C3-C4-B5-O6 142°; C4-B5-O6-H26 -4°; C4-B5-O7-H27 -177°; C15 on C16 equatorial; N22 on C21 equatorial; hydrogen bond O6-H···N9 1.83 Å; hydrogen bond N13-H···O1 1.88 Å; hydrogen bond N22-H···O1 2.15 Å", "energy_above_the_lowest_kj_per_mol": 0.00}
{"conformer": "2", "shape": "O1-C2-C3-C4 -19°; C2-C3-C4-B5 53°; C3-C4-B5-O6 56°; C4-B5-O6-H26 179°; C4-B5-O7-H27 12°; C15 on C16 equatorial; N22 on C21 equatorial; hydrogen bond N22-H···O1 2.18 Å", "energy_above_the_lowest_kj_per_mol": 26.12}
{"conformer": "3", "shape": "O1-C2-C3-C4 85°; C2-C3-C4-B5 -53°; C3-C4-B5-O6 100°; C4-B5-O6-H26 -178°; C4-B5-O7-H27 175°; C15 on C16 equatorial; N22 on C21 equatorial; hydrogen bond N13-H···N22 1.94 Å", "energy_above_the_lowest_kj_per_mol": 38.75}
{"conformer": "4", "shape": "O1-C2-C3-C4 54°; C2-C3-C4-B5 79°; C3-C4-B5-O6 -25°; C4-B5-O6-H26 -8°; C4-B5-O7-H27 -4°; C15 on C16 equatorial; N22 on C21 equatorial; hydrogen bond O6-H···N22 1.91 Å; hydrogen bond O7-H···N9 1.89 Å", "energy_above_the_lowest_kj_per_mol": 51.69}
{"conformer": "5", "shape": "O1-C2-C3-C4 -2°; C2-C3-C4-B5 171°; C3-C4-B5-O6 24°; C4-B5-O6-H26 178°; C4-B5-O7-H27 -175°; hydrogen bond N13-H···O1 2.07 Å", "energy_above_the_lowest_kj_per_mol": 54.27}

## O=C(C[C@@H](B(O)O)c1nnc(F)[nH]1)[C@@H]1C[C@H]2CCCS[C@H]2N1

{"conformer": "1", "shape": "O1-C2-C3-C4 33°; C2-C3-C4-B5 -55°; C3-C4-B5-O6 -53°; C4-B5-O6-H26 12°; C4-B5-O7-H27 177°; C15 on C16 axial; N22 on C21 equatorial; hydrogen bond N13-H···O7 2.03 Å", "energy_above_the_lowest_kj_per_mol": 0.00}
{"conformer": "2", "shape": "O1-C2-C3-C4 -13°; C2-C3-C4-B5 173°; C3-C4-B5-O6 -160°; C4-B5-O6-H26 -175°; C4-B5-O7-H27 178°; C15 on C16 equatorial; N22 on C21 axial; hydrogen bond N13-H···O1 2.16 Å", "energy_above_the_lowest_kj_per_mol": 2.64}
{"conformer": "3", "shape": "O1-C2-C3-C4 8°; C2-C3-C4-B5 73°; C3-C4-B5-O6 108°; C4-B5-O6-H26 3°; C4-B5-O7-H27 -2°; C15 on C16 axial; N22 on C21 equatorial; hydrogen bond O6-H···N9 1.90 Å; hydrogen bond O7-H···O1 2.00 Å", "energy_above_the_lowest_kj_per_mol": 9.90}
{"conformer": "4", "shape": "O1-C2-C3-C4 -43°; C2-C3-C4-B5 179°; C3-C4-B5-O6 -75°; C4-B5-O6-H26 -6°; C4-B5-O7-H27 4°; C15 on C16 axial; N22 on C21 equatorial; hydrogen bond O7-H···N9 1.91 Å", "energy_above_the_lowest_kj_per_mol": 10.97}
{"conformer": "5", "shape": "O1-C2-C3-C4 145°; C2-C3-C4-B5 161°; C3-C4-B5-O6 -19°; C4-B5-O6-H26 -176°; C4-B5-O7-H27 177°; C15 on C16 axial; N22 on C21 equatorial; hydrogen bond N13-H···O7 2.19 Å; hydrogen bond N22-H···N9 2.28 Å", "energy_above_the_lowest_kj_per_mol": 27.62}